Conformers, calculated (isolated molecules, atoms numbered as in the SMILES, hydrogens last, ±0.004 eV):

O=C(O)[C@@H]1CC[C@@H](C2CCC2)C1:

conformer	shape	ΔE (eV)
1	O1-C2-O3-H13 -1°; O1-C2-C4-C5 104°; C6-C7-C8-C9 -174°	0.000
2	O1-C2-O3-H13 1°; O1-C2-C4-C5 20°; C6-C7-C8-C9 -175°	0.003
3	O1-C2-O3-H13 1°; O1-C2-C4-C5 23°; C6-C7-C8-C9 -174°	0.016
4	O1-C2-O3-H13 -1°; O1-C2-C4-C5 103°; C6-C7-C8-C9 -172°	0.037
5	O1-C2-O3-H13 -1°; O1-C2-C4-C5 104°; C6-C7-C8-C9 -52°	0.045

O=C(O)[C@@H]1CC[C@H](C2CCC2)C1:

conformer	shape	ΔE (eV)
1	O1-C2-O3-H13 1°; O1-C2-C4-C5 17°; C6-C7-C8-C9 174°	0.000
2	O1-C2-O3-H13 -1°; O1-C2-C4-C5 92°; C6-C7-C8-C9 69°	0.003
3	O1-C2-O3-H13 1°; O1-C2-C4-C5 21°; C6-C7-C8-C9 71°	0.004
4	O1-C2-O3-H13 -1°; O1-C2-C4-C5 101°; C6-C7-C8-C9 65°	0.009
5	O1-C2-O3-H13 0°; O1-C2-C4-C5 -128°; C6-C7-C8-C9 174°	0.033

O=C(CCl)C(=O)CC1CCC1:

conformer	shape	ΔE (eV)
1	O1-C2-C3-Cl4 110°; O1-C2-C5-O6 152°; C2-C5-C7-C8 -73°; C5-C7-C8-C9 -171°	0.000
2	O1-C2-C3-Cl4 0°; O1-C2-C5-O6 179°; C2-C5-C7-C8 -178°; C5-C7-C8-C9 175°	0.012
3	O1-C2-C3-Cl4 111°; O1-C2-C5-O6 152°; C2-C5-C7-C8 173°; C5-C7-C8-C9 -177°	0.013
4	O1-C2-C3-Cl4 111°; O1-C2-C5-O6 151°; C2-C5-C7-C8 -178°; C5-C7-C8-C9 68°	0.013
5	O1-C2-C3-Cl4 -1°; O1-C2-C5-O6 -178°; C2-C5-C7-C8 78°; C5-C7-C8-C9 65°	0.020

C=CS[C@@H](C=C)CO:

conformer	shape	ΔE (eV)
1	C1-C2-S3-C4 -147°; C2-S3-C4-C5 -62°; S3-C4-C5-C6 118°; S3-C4-C7-O8 59°; C4-C7-O8-H18 -54°	0.000
2	C1-C2-S3-C4 149°; C2-S3-C4-C5 72°; S3-C4-C5-C6 -117°; S3-C4-C7-O8 66°; C4-C7-O8-H18 -52°	0.032
3	C1-C2-S3-C4 -151°; C2-S3-C4-C5 -55°; S3-C4-C5-C6 119°; S3-C4-C7-O8 -62°; C4-C7-O8-H18 62°	0.046
4	C1-C2-S3-C4 146°; C2-S3-C4-C5 174°; S3-C4-C5-C6 -106°; S3-C4-C7-O8 -59°; C4-C7-O8-H18 55°	0.049
5	C1-C2-S3-C4 -141°; C2-S3-C4-C5 -64°; S3-C4-C5-C6 -113°; S3-C4-C7-O8 57°; C4-C7-O8-H18 -51°	0.056

NC(=O)[C@@H]1CC(=O)N([N+](=O)[O-])C1:

conformer	shape	ΔE (eV)
1	H13-N1-C2-O3 -179°; N1-C2-C4-C5 -129°; C6-N8-N9-O10 -150°	0.000
2	H13-N1-C2-O3 -176°; N1-C2-C4-C5 -162°; C6-N8-N9-O10 153°	0.058
3	H13-N1-C2-O3 176°; N1-C2-C4-C5 -73°; C6-N8-N9-O10 157°	0.061
4	H13-N1-C2-O3 178°; N1-C2-C4-C5 75°; C6-N8-N9-O10 -40°	0.069

C=C[C@@H](CCl)S/C=C\c1ccc(OC)cc1:

conformer	shape	ΔE (eV)
1	C1-C2-C3-C4 127°; C2-C3-C4-Cl5 -65°; C2-C3-S6-C7 65°; C3-S6-C7-C8 160°; C7-C8-C9-C10 25°	0.000
2	C1-C2-C3-C4 -9°; C2-C3-C4-Cl5 -67°; C2-C3-S6-C7 -61°; C3-S6-C7-C8 -152°; C7-C8-C9-C10 153°	0.002
3	C1-C2-C3-C4 -7°; C2-C3-C4-Cl5 -71°; C2-C3-S6-C7 159°; C3-S6-C7-C8 156°; C7-C8-C9-C10 23°	0.010
4	C1-C2-C3-C4 126°; C2-C3-C4-Cl5 -65°; C2-C3-S6-C7 63°; C3-S6-C7-C8 -168°; C7-C8-C9-C10 -23°	0.016
5	C1-C2-C3-C4 124°; C2-C3-C4-Cl5 -69°; C2-C3-S6-C7 175°; C3-S6-C7-C8 -50°; C7-C8-C9-C10 150°	0.054